Geometry, calculated (gas phase, Å, at the energy minimum):

CC(=O)CCC[C@@H](Br)CO, C7H13BrO2

23
CC(=O)CCC[C@@H](Br)CO
C 1.7439 -0.7743 0.9556
O -1.5882 -0.8317 -1.7014
H -3.1262 1.6729 -2.6434
Br 3.1438 0.5521 1.3594
C -0.7885 1.3404 -1.1092
H -3.8655 0.1158 -2.1956
H 0.1422 0.5739 1.3890
C 1.5857 -1.6629 2.1721
H 1.2237 -1.0627 3.0129
C 0.4560 -0.0796 0.5704
H 0.8297 -2.4131 1.9370
C -3.2014 0.9095 -1.8687
C 0.5404 0.7102 -0.7281
H 2.1576 -1.3437 0.1258
C -1.8363 0.3470 -1.5681
H -3.6084 1.3929 -0.9804
H -0.6582 2.0595 -1.9232
H 0.8631 0.0459 -1.5314
H -0.3017 -0.8601 0.4618
H -1.2049 1.9163 -0.2773
H 1.2919 1.4932 -0.6284
H 3.4479 -1.7274 2.6654
O 2.7535 -2.3738 2.5059

Rotational constants (GHz): 1.793, 0.364, 0.315

C[Si](C)(C)c1cc(C2CCC2)[nH]n1, C10H18N2Si

31
C[Si](C)(C)c1cc(C2CCC2)[nH]n1
H 3.0813 2.8607 -0.8758
C 1.1690 0.2878 -0.3626
H -1.7853 -0.1245 3.2394
C -3.3330 -2.1414 0.1209
H -2.7007 -3.0208 0.2469
H -4.3166 -2.3664 0.5359
C 3.0339 1.8718 -1.3249
H 2.9440 0.8650 0.5979
C -3.7067 0.8212 0.7676
H -4.6713 0.6338 1.2426
C -2.2490 -0.9853 2.7550
C 0.2996 0.1213 0.6946
N -0.8271 -0.3583 -1.2042
H -1.5862 -1.8417 2.8848
C 2.5939 0.6916 -0.4194
H -3.4440 -1.9626 -0.9488
C 4.3493 1.1105 -1.5938
C -0.9371 -0.2825 0.1290
Si -2.5745 -0.6527 0.9457
H 3.1629 -0.6733 -2.0353
C 3.6248 -0.1867 -1.1757
H 0.7577 -0.0086 -2.4231
H -3.1798 -1.1989 3.2826
H 4.1706 -0.9301 -0.6000
H 5.1150 1.3823 -0.8693
H -3.2712 1.7096 1.2266
H -3.8846 1.0414 -0.2855
H 2.4176 1.9191 -2.2233
N 0.4447 -0.0088 -1.4697
H 4.7715 1.1594 -2.5939
H 0.5312 0.2669 1.7360

Rotational constants (GHz): 1.863, 0.294, 0.288

C[C@@H]1C[C@@H](OC[C@@H](/C=N\c2ncsn2)/N=C/C2(N(C)C)CC2)CS1, C16H25N5OS2

49
C[C@@H]1C[C@@H](OC[C@@H](/C=N\c2ncsn2)/N=C/C2(N(C)C)CC2)CS1
C -2.2025 2.2912 1.4383
H 0.7660 0.5853 -3.8555
S -2.4051 -1.9824 3.3792
C 2.1357 -0.4629 -2.4756
C -1.9875 0.2009 -0.8568
H 3.4392 -1.5486 -0.2720
C -2.3645 -2.8740 1.1490
N -2.5534 -3.0521 -0.2186
N 3.4536 -0.2241 -1.9531
H -1.3208 0.8418 3.6323
H 5.0222 -1.1770 -0.9686
C -1.0077 1.6225 0.7673
H 2.5552 0.9183 -4.1406
N -1.9949 -3.9671 1.8883
C 3.5516 1.0070 -1.1897
H 1.2789 -0.4900 -0.4514
N -0.1382 -1.0127 -1.8556
H 1.1083 2.1357 0.7509
H -3.0467 1.6095 1.5506
H -2.8086 0.1073 -0.1438
C -1.9628 -3.6128 3.1426
C 0.1385 2.6097 0.8838
H 0.0164 3.3906 0.1345
H -1.4327 2.1210 4.8350
H -0.7532 0.7003 1.3011
H 3.9133 -2.2531 -1.8298
C 1.7907 0.2612 -3.7553
H -1.6964 -4.2810 3.9467
C 2.0624 -1.2082 -3.7819
H -0.6785 -1.1528 0.1917
S 0.0215 3.2935 2.5597
C -1.7340 2.7942 2.8011
H 3.1306 1.8270 -1.7689
N -2.6169 -1.7328 1.7634
H -2.5095 3.1251 0.8047
H 1.2202 -1.8720 -3.9051
C 3.9764 -1.3586 -1.2130
C -1.1314 -1.0752 -0.8028
H -2.9049 1.5043 4.0723
H -2.3906 0.3098 -1.8630
O -1.2147 1.3548 -0.6080
C 1.0334 -0.6680 -1.5049
H -2.2853 3.6890 3.0851
C -2.0231 -2.2568 -1.0602
H -2.2362 -2.4454 -2.1096
H 4.6004 1.2230 -0.9896
H 3.0310 0.9637 -0.2214
H 3.0101 -1.5312 -4.1843
C -1.8552 1.7522 3.9017

Rotational constants (GHz): 0.218, 0.152, 0.109

C[C@@H]1C[C@@H](OC[C@@H](/C=N\c2ncsn2)/N=C\C2(N(C)C)CC2)CS1, C16H25N5OS2

49
C[C@@H]1C[C@@H](OC[C@@H](/C=N\c2ncsn2)/N=C\C2(N(C)C)CC2)CS1
C -1.1089 0.3309 -0.8419
C -2.2639 1.0698 -1.4658
C -0.4650 -3.1855 -0.1054
H -0.8971 -3.7109 -0.9646
S 1.1947 -3.3134 2.0012
H -2.0292 -2.7888 3.8240
C 0.7172 3.2866 -0.7082
C 2.0610 0.4539 -0.1309
C -1.3265 -1.1669 -1.0370
H -1.0247 -4.2483 3.7477
H 3.2590 1.2755 1.5578
H 1.6681 -3.3666 -0.3754
H -2.2853 -2.8017 1.0461
C -1.1787 1.7243 -3.3994
C -1.0165 -3.1621 3.6640
H -0.3839 -2.7650 4.4566
H 1.7774 3.2272 2.4576
C -0.5182 -2.7369 2.2959
C 0.8882 -3.7736 0.2629
C 1.2291 3.6340 1.6094
N -1.1650 0.6078 0.5858
H 0.8712 -4.8577 0.1706
H 1.6318 -0.5000 -0.3945
H 0.9707 2.6923 -1.5853
O -0.2320 -1.8270 -0.4401
H -0.1698 0.6139 -1.3145
H -1.3785 -1.3954 -2.1050
H 0.1671 3.7111 1.8812
C 2.3937 0.6753 1.3208
H -0.5201 -1.6500 2.2181
C 0.2613 2.7253 -4.6642
H 0.9960 4.3207 -0.9055
H -2.2688 -1.4484 -0.5579
S 0.6106 1.0670 -4.8557
H 1.5958 4.6397 1.4082
H -1.5270 -4.3728 1.3240
H 0.8055 3.5117 -5.1637
H 2.1720 -0.1405 1.9958
N -0.7408 2.9393 -3.8570
H 2.7041 0.9178 -0.8645
C -0.1338 1.0384 1.1974
H -0.3729 3.2530 -0.5647
N 1.4639 2.8020 0.4394
N -2.2980 1.7014 -2.5709
C 1.2368 1.3977 0.6931
H -0.2786 1.2175 2.2636
C -1.3273 -3.3135 1.1426
N -0.5873 0.6220 -3.8165
H -3.1773 1.0690 -0.8752

Rotational constants (GHz): 0.309, 0.138, 0.117

C[C@@H]1C[C@@H](OC[C@H](/C=N/c2ncsn2)/N=C/C2(N(C)C)CC2)CS1, C16H25N5OS2

49
C[C@@H]1C[C@@H](OC[C@H](/C=N/c2ncsn2)/N=C/C2(N(C)C)CC2)CS1
C -1.5513 -1.8060 -0.3933
H 3.4628 1.4935 2.4239
C -0.7590 -3.0853 -0.5238
H 0.5930 0.7690 -3.3403
H -2.8296 -3.3807 -1.2396
S -1.5140 6.4298 -1.1629
C 2.0489 -1.4036 1.5334
H 1.6064 -3.1457 2.7392
H -3.7072 5.3235 -0.8594
C 2.5311 1.1945 1.9484
C -2.6592 5.1694 -1.0652
C 2.3918 -2.7751 2.0812
H 2.3633 -0.0329 -1.9020
C 2.7890 0.6891 0.5359
H 3.5919 1.2661 0.0642
N -0.2260 -0.5062 -1.9423
S 1.8011 -0.1935 2.8809
C -0.7795 4.1730 -1.4891
N -2.4221 -1.7188 0.7472
C 1.7811 0.8409 -1.5951
H -4.0741 -1.1865 -0.4064
C 0.4166 0.7636 -2.2595
H -1.2866 -0.3409 1.9430
H 3.1913 -1.2830 -0.3071
N -0.2805 5.3914 -1.4663
H -1.0322 0.3189 -0.2198
N 0.0905 3.1043 -1.7203
C -1.7222 -1.3487 1.9670
H -2.4185 -1.3951 2.8036
O 1.5884 0.8614 -0.1989
H -4.2644 -0.9464 1.3358
H 3.3215 -2.7403 2.6484
N -2.1242 3.9975 -1.2622
H 0.2311 -2.9916 -0.9453
H 2.5053 -3.4866 1.2616
C 3.1353 -0.7880 0.6640
H -1.7020 -2.5717 -2.4556
H -0.8891 -3.8005 0.2744
H -0.9157 -2.0571 2.1510
C -1.9197 -2.8334 -1.4313
C -3.5691 -0.8611 0.5018
H 2.2929 1.7515 -1.9181
H -3.3060 0.2008 0.3906
C -0.9035 -0.5552 -0.8655
C -0.4361 1.9694 -1.9614
H 1.8476 2.0389 1.9236
H 4.1053 -0.8906 1.1571
H 1.1239 -1.4550 0.9587
H -1.5184 1.8329 -2.0043

Rotational constants (GHz): 0.267, 0.128, 0.107

C[C@@H]1C[C@@H](OC[C@H](/C=N/c2ncsn2)/N=C\C2(N(C)C)CC2)CS1, C16H25N5OS2

49
C[C@@H]1C[C@@H](OC[C@H](/C=N/c2ncsn2)/N=C\C2(N(C)C)CC2)CS1
C -2.2503 -1.9724 -2.0772
C 3.4178 0.4473 4.1484
H -0.1857 -5.2809 -1.3905
H 0.8302 4.6980 0.0179
N 3.7317 -0.6712 2.0237
H -3.2282 4.5250 2.9126
H -3.2625 -2.1412 -2.4416
N -1.4769 -3.1896 -2.2510
H 0.8654 1.6471 -1.6304
H 1.2489 2.4021 0.4947
C 2.5247 -0.2181 2.2966
H -0.2533 -0.8865 -0.3543
H 0.6869 -2.8797 0.3745
C 1.6621 -0.1827 0.1918
O -0.5814 1.6736 -0.1349
N 1.1365 -0.9568 -2.0031
H -0.6909 0.9107 -2.0197
H -0.3646 1.8798 2.4205
C 0.5677 -0.3393 -0.8144
C -0.1555 -3.0972 -1.6777
H 1.2562 -2.5073 -3.2544
H -2.3033 -1.7168 -1.0203
N 2.2922 0.4158 3.4880
C -0.0552 -3.3989 -0.2133
H -2.4192 2.7061 1.3954
C 0.4243 -4.4064 -1.2236
C -2.2575 4.0546 3.0632
C 0.7978 -2.1388 -2.3365
C -0.3420 2.8399 1.9050
H 3.5279 0.8969 5.1229
H -1.5691 4.8076 3.4454
H -0.9873 -3.6052 0.2906
C 0.1913 2.6837 0.4978
S -1.5400 4.7402 0.4804
H -1.8302 -1.1169 -2.6263
N 1.4463 -0.4007 1.4280
H 0.3082 3.5216 2.4592
H -0.0911 3.9078 -1.2746
H 2.6349 0.1493 -0.1817
H -2.3750 3.2726 3.8145
C -1.4552 -3.5992 -3.6470
C -1.7272 3.4572 1.7744
H -1.0567 -2.8266 -4.3191
H 1.4915 -4.5450 -1.3219
C 0.0458 1.0455 -1.2269
H -2.4712 -3.8271 -3.9655
S 4.6932 -0.3116 3.3086
C -0.0033 4.0309 -0.1970
H -0.8490 -4.4974 -3.7510

Rotational constants (GHz): 0.192, 0.142, 0.091